Reaction enthalpies from bond strengths, computed (gas phase, 298.15 K, bond dissociation enthalpies in kJ/mol, ±2 kJ/mol)

C=Cc1cc(Cl)[nH]n1 + hydrogen sulfide, S -> C=Cc1cc(S)[nH]n1 + hydrogen chloride, Cl; broken C-Cl in C=Cc1cc(Cl)[nH]n1 420.5, S-H in hydrogen sulfide, S 380.5; formed C-S in C=Cc1cc(S)[nH]n1 394.0, Cl-H in hydrogen chloride, Cl 431.1; ΔH 801.0 - 825.1 = -24.1 kJ/mol